## Car of single atoms of C, H, N and O, C7H6N6O6, calculated

Start (Å):
C (-3.93, 0.00, -0.07); O (-1.55, 0.09, -0.06); H (-0.39, -0.13, -0.08); C (0.71, 0.04, 0.07); N (1.82, -0.11, -0.06); O (3.03, 0.01, 0.03); H (3.97, 0.18, 0.08); C (4.01, 1.37, -0.03); N (2.96, 1.57, -0.02); O (1.93, 1.74, -0.00); H (1.32, 2.83, 0.02); C (0.55, 3.17, -0.01); N (-0.70, 3.12, -0.05); O (-1.64, 2.90, 0.02); H (-2.10, 1.90, -0.04); C (-3.10, 1.58, -0.12); N (-3.93, 1.21, -0.06); O (-1.35, -1.28, 0.03); H (-3.42, -1.12, -0.02); C (-2.97, -2.12, -0.03); N (-1.83, -2.16, 0.02); O (3.50, -1.24, 0.01); H (1.27, -1.22, 0.03); C (1.83, -2.16, -0.02); N (2.97, -2.09, -0.08)

Relaxed: C2HNO2, 4 CHNO and CHN
Energy released: 76.7 eV, ±2%

* * *

## Heart of single atoms of N, N20

Start (Å):
N (0.07, 1.45, -0.01); N (0.63, 2.63, -0.07); N (1.89, 3.23, 0.04); N (3.19, 3.31, 0.03); N (4.08, 2.27, 0.00); N (4.49, 0.91, -0.09); N (4.14, -0.27, 0.01); N (3.25, -1.41, 0.01); N (2.17, -2.17, 0.07); N (1.15, -3.21, -0.03); N (0.31, -4.17, -0.06); N (-1.19, -3.21, 0.04); N (-2.21, -2.29, -0.08); N (-3.32, -1.37, 0.03); N (-4.10, -0.23, 0.02); N (-4.61, 0.98, -0.00); N (-4.23, 2.43, 0.05); N (-3.16, 3.26, 0.02); N (-1.79, 3.38, -0.11); N (-0.67, 2.72, -0.00)

Relaxed: N8, 2 N3 and 3 N2
Energy released: 808 kcal/mol, ±2%

Heated to 2200 K, 1.5 ps at each temperature: 2 N3 and 7 N2

* * *

## House of single atoms of H, H16

Start (Å):
H -2.62 0.07 0.02
H -1.30 0.01 0.09
H -0.10 -0.01 0.03
H 0.95 -0.04 -0.01
H 2.12 -0.05 0.07
H 2.56 0.73 0.16
H 2.54 1.94 -0.01
H 2.41 3.19 -0.01
H 1.77 4.07 -0.08
H 0.95 4.91 0.03
H 0.07 5.60 -0.05
H -0.70 5.06 -0.08
H -1.49 4.25 -0.04
H -2.26 3.44 -0.05
H -2.36 2.27 0.00
H -2.60 1.10 0.03

Relaxed: 8 H2 (hydrogen)
Energy released: 280 kcal/mol, ±2%

* * *

## Star of single atoms of C and N, C10N10

Start (Å):
C (-0.53, 3.80, -0.04); N (-1.05, 2.40, -0.01); C (-1.35, 0.92, -0.11); N (-1.86, -0.49, -0.03); C (-2.42, -1.99, 0.00); N (-2.69, -3.32, 0.00); C (-1.41, -2.93, -0.13); N (-0.10, -2.08, 0.03); C (1.08, -1.24, 0.02); N (2.28, -0.34, 0.04); C (3.54, 0.57, -0.08); N (4.73, 1.46, 0.02); C (2.20, 1.57, -0.06); N (0.76, 1.65, 0.09); C (-2.33, 1.67, -0.16); N (-3.82, 1.61, -0.08); C (-3.58, 0.58, -0.09); N (1.48, -2.96, 0.05); C (2.70, -3.83, 0.07); N (2.23, -1.98, -0.00)

Relaxed: C10N10
Energy released: 41.1 eV, ±2%

Heated to 2200 K, 1.5 ps at each temperature: C5N6 and C5N4

* * *

## Stick-man of single atoms of Al and O, Al8O10

Start (Å):
O 1.81 -0.04 0.07
O -0.87 1.60 -0.09
Al -1.80 -0.01 -0.07
O -0.90 -1.57 -0.20
Al 0.90 -1.51 0.06
O 0.03 -3.53 -0.05
Al -0.03 -5.38 -0.02
O 0.09 -7.06 0.02
Al -4.11 -3.15 -0.03
O -2.47 -3.43 0.05
Al 2.44 -2.90 -0.03
O 4.12 -2.45 -0.01
Al -3.04 -11.90 0.04
O -2.11 -10.67 0.01
Al -1.22 -9.15 0.02
O 1.38 -9.26 -0.01
Al 2.17 -10.70 0.07
O 2.96 -11.93 0.07

Relaxed: Al8O10
Energy released: 3359 kJ/mol, ±2%

* * *

## Wheel of single atoms of C, H and S, C9H8S9

Start (Å):
S 4.23 0.03 0.01
C 3.18 2.81 -0.16
S 2.14 3.83 -0.12
H 0.74 4.32 0.03
C -0.78 4.20 -0.07
S -2.05 3.87 -0.00
H -3.35 2.78 -0.07
C -3.95 1.42 -0.08
S -4.41 -0.01 -0.05
H -3.89 -1.35 0.01
C -3.26 -2.69 0.05
S -2.18 -3.72 -0.03
H -0.78 -4.09 0.02
C 0.71 -4.14 -0.03
S 2.07 -3.73 0.05
H 3.23 -2.73 -0.07
C 3.95 -1.43 -0.01
S -2.83 0.06 0.01
H -1.53 -0.03 -0.00
C 0.06 0.08 -0.04
S 1.43 -0.07 -0.01
H 2.88 0.07 -0.03
C -0.00 -2.94 -0.05
S 0.09 -1.48 0.06
H 0.01 1.40 -0.04
C 0.06 2.86 0.07

Relaxed: C3H2S3, C2H2S, CH2S, CHS2, CHS and CS
Energy released: 48.8 eV, ±2%

Heated to 2200 K, 1.5 ps at each temperature: C3H2S3, C2H2S3, C2H2S, CH2S and CS